# Computed conformers (isolated molecules, atoms numbered as in the SMILES, hydrogens last, machine-learned potential, ±0.004 eV)

## CC(C)[C@@]1([N+](=O)[O-])CC[C@@](CC(=O)c2ncncn2)(C(C)(C)C)C1

conformer: shape | ΔE (eV)
- 1: C1-C2-C4-N5 61°; C2-C4-N5-O6 -110°; C9-C10-C11-C12 69°; C10-C11-C12-O13 108°; C11-C12-C14-N15 141° | 0.000
- 2: C1-C2-C4-N5 -177°; C2-C4-N5-O6 -71°; C9-C10-C11-C12 -63°; C10-C11-C12-O13 79°; C11-C12-C14-N15 11° | 0.007
- 3: C1-C2-C4-N5 64°; C2-C4-N5-O6 88°; C9-C10-C11-C12 49°; C10-C11-C12-O13 -15°; C11-C12-C14-N15 -176° | 0.013
- 4: C1-C2-C4-N5 62°; C2-C4-N5-O6 -111°; C9-C10-C11-C12 49°; C10-C11-C12-O13 -21°; C11-C12-C14-N15 10° | 0.049
- 5: C1-C2-C4-N5 62°; C2-C4-N5-O6 65°; C9-C10-C11-C12 -169°; C10-C11-C12-O13 26°; C11-C12-C14-N15 -174° | 0.065

## CC(C)[C@@]1([N+](=O)[O-])CC[C@](CC(=O)c2ncncn2)(C(C)(C)C)C1

- 1: C1-C2-C4-N5 67°; C2-C4-N5-O6 -74°; C9-C10-C11-C12 50°; C10-C11-C12-O13 87°; C11-C12-C14-N15 -30° | 0.000
- 2: C1-C2-C4-N5 -177°; C2-C4-N5-O6 115°; C9-C10-C11-C12 166°; C10-C11-C12-O13 -64°; C11-C12-C14-N15 178° | 0.099
- 3: C1-C2-C4-N5 68°; C2-C4-N5-O6 -71°; C9-C10-C11-C12 55°; C10-C11-C12-O13 20°; C11-C12-C14-N15 -10° | 0.120
- 4: C1-C2-C4-N5 177°; C2-C4-N5-O6 116°; C9-C10-C11-C12 52°; C10-C11-C12-O13 8°; C11-C12-C14-N15 2° | 0.145

## C#CN(/C=N/O)c1cncc([N+](=O)[O-])n1

- 1: C2-N3-C4-N5 0°; C4-N5-O6-H18 180°; C2-N3-C7-C8 0°; C10-C11-N12-O13 0° | 0.000
- 2: C2-N3-C4-N5 -179°; C4-N5-O6-H18 -180°; C2-N3-C7-C8 -180°; C10-C11-N12-O13 0° | 0.135
- 3: C2-N3-C4-N5 -14°; C4-N5-O6-H18 -180°; C2-N3-C7-C8 164°; C10-C11-N12-O13 -175° | 0.205
- 4: C2-N3-C4-N5 -178°; C4-N5-O6-H18 180°; C2-N3-C7-C8 0°; C10-C11-N12-O13 -179° | 0.254

## C#CN(/C=N\O)c1cncc([N+](=O)[O-])n1

- 1: C2-N3-C4-N5 41°; C4-N5-O6-H18 179°; C2-N3-C7-C8 -4°; C10-C11-N12-O13 178° | 0.000
- 2: C2-N3-C4-N5 134°; C4-N5-O6-H18 177°; C2-N3-C7-C8 -20°; C10-C11-N12-O13 9° | 0.049
- 3: C2-N3-C4-N5 141°; C4-N5-O6-H18 -177°; C2-N3-C7-C8 156°; C10-C11-N12-O13 -178° | 0.063

## FCCCBr

- 1: F1-C2-C3-C4 -62°; C2-C3-C4-Br5 -67° | 0.000
- 2: F1-C2-C3-C4 -62°; C2-C3-C4-Br5 -179° | 0.032
- 3: F1-C2-C3-C4 177°; C2-C3-C4-Br5 66° | 0.050
- 4: F1-C2-C3-C4 -180°; C2-C3-C4-Br5 -180° | 0.081
- 5: F1-C2-C3-C4 68°; C2-C3-C4-Br5 -79° | 0.151

## COC(=O)[C@@]1(F)[C@H](S(C)(=O)=O)C1(Cl)Cl

- 1: C1-O2-C3-O4 0°; O2-C3-C5-F6 23°; C5-C7-S8-C9 -16° | 0.000
- 2: C1-O2-C3-O4 1°; O2-C3-C5-F6 24°; C5-C7-S8-C9 -144° | 0.001
- 3: C1-O2-C3-O4 4°; O2-C3-C5-F6 -156°; C5-C7-S8-C9 -16° | 0.024
- 4: C1-O2-C3-O4 3°; O2-C3-C5-F6 -153°; C5-C7-S8-C9 -145° | 0.051
- 5: C1-O2-C3-O4 5°; O2-C3-C5-F6 -151°; C5-C7-S8-C9 69° | 0.079